Bond lengths and angles, computed (isolated molecules, atoms numbered as in the SMILES, hydrogens last)

CO[C@@H]1C[C@@H]2CCCC[C@]2(C(=O)CCc2cnn[nH]2)C1

bond     length (Å)
C1-O2    1.410
O2-C3    1.419
C3-C4    1.534
C4-C5    1.531
C5-C6    1.526
C6-C7    1.526
C7-C8    1.525
C8-C9    1.525
C9-C10   1.535
C10-C11  1.517
C11=O12  1.217
C11-C13  1.517
C13-C14  1.527
C14-C15  1.491
C15:C16  1.373
C16:N17  1.362
N17:N18  1.302
N18:N19  1.340
C10-C20  1.543
C20-C3   1.545
C10-C5   1.537
N19:C15  1.352

angle       value (degrees)
C1-O2-C3    112.7
O2-C3-C4    108.0
O2-C3-C20   112.8
C4-C3-C20   105.8
C3-C4-C5    106.4
C4-C5-C6    115.4
C4-C5-C10   103.4
C6-C5-C10   113.8
C5-C6-C7    112.9
C6-C7-C8    110.9
C7-C8-C9    110.3
C8-C9-C10   111.6
C9-C10-C11  111.8
C9-C10-C20  110.9

CO[C@@H]1C[C@H]2CCCC[C@]2(C(=O)CCc2cnn[nH]2)C1

bond     length (Å)
C1-O2    1.413
O2-C3    1.414
C3-C4    1.541
C4-C5    1.527
C5-C6    1.518
C6-C7    1.531
C7-C8    1.530
C8-C9    1.532
C9-C10   1.529
C10-C11  1.523
C11=O12  1.216
C11-C13  1.522
C13-C14  1.528
C14-C15  1.491
C15:C16  1.374
C16:N17  1.362
N17:N18  1.303
N18:N19  1.341
C10-C20  1.541
C20-C3   1.549
C10-C5   1.536
N19:C15  1.352

angle       value (degrees)
C1-O2-C3    111.9
O2-C3-C4    109.1
O2-C3-C20   112.3
C4-C3-C20   106.2
C3-C4-C5    104.9
C4-C5-C6    120.3
C4-C5-C10   105.0
C6-C5-C10   112.8
C5-C6-C7    108.8
C6-C7-C8    112.4
C7-C8-C9    112.4
C8-C9-C10   109.5
C9-C10-C11  110.2
C9-C10-C20  117.1